Reaction enthalpies from bond strengths, computed (gas phase, 298.15 K, bond dissociation enthalpies in kcal/mol, ±0.5 kcal/mol):

CC(=O)CNC(=O)O + methane (C) -> methanol (CO) + CC(=O)CNC=O: ΔH 27.4 kcal/mol
  broken: O-C in CC(=O)CNC(=O)O 109.4, C-H in methane (C) 104.7
  formed: O-C in methanol (CO) 91.8, C-H in CC(=O)CNC=O 94.9

CC(=O)NN(Cl)C(=O)O + ammonia (N) -> CC(=O)NN + O=C(O)NCl: ΔH 1.1 kcal/mol
  broken: N-N in CC(=O)NN(Cl)C(=O)O 67.2, N-H in ammonia (N) 107.2
  formed: N-N in CC(=O)NN 76.7, N-H in O=C(O)NCl 96.6